# Electron affinities of radicals, calculated (isolated molecules, 298.15 K, from a machine-learned potential, ±2 kJ/mol)

radical	anion	electron affinity (kJ/mol)
CC(C)C(C)[O]	CC(C)C(C)[O-]	190
[CH2]S(=O)(=O)N1CCC(CN)C1	[CH2-]S(=O)(=O)N1CCC(CN)C1	212
CS(=O)(=O)N1CCC(C[NH])C1	CS(=O)(=O)N1CCC(C[NH-])C1	153